Electron affinities of radicals (calculated, isolated molecules, 298.15 K, from a machine-learned potential, ±0.5 kcal/mol)

radical                   anion                      electron affinity (kcal/mol)
[NH]C(=O)COC[N+](=O)[O-]  [NH-]C(=O)COC[N+](=O)[O-]  81.7
NC(=O)[CH]OC[N+](=O)[O-]  NC(=O)[CH-]OC[N+](=O)[O-]  44.0
NCCO[CH]C(=O)O            NCCO[CH-]C(=O)O            37.3
NCCOCC([O])=O             NCCOCC(=O)[O-]             87.9
[NH]CCOCC(F)(F)F          [NH-]CCOCC(F)(F)F          26.2